Geometry of C#C[C@@]12NCC[C@H]1COC[C@@H]2C, C10H15NO (calculated, isolated molecules, Å, at the energy minimum)

Rotational constants (GHz): 1.292, 0.902, 0.864

27
C#C[C@@]12NCC[C@H]1COC[C@@H]2C C10H15NO
C -0.4781 0.2834 0.1617
N -0.5876 1.1432 1.3468
H 1.9158 -2.1593 -0.4704
H -0.8310 -0.7981 -2.3216
C 1.0006 -1.5917 -0.6257
H 1.7254 1.7109 -0.9567
C 0.5019 -0.9928 1.9110
H 0.1543 1.8296 1.2818
H -1.2753 1.3998 -1.4913
C -2.6761 -1.2509 0.0849
C -1.6888 -0.5596 0.1192
H 0.4735 2.8874 -0.5183
H -0.1167 -1.8890 1.9513
H -1.2097 -0.0881 2.9362
C 0.7337 2.0835 -1.2061
H 0.1592 -2.2903 -0.7036
H 0.7916 2.5183 -2.2036
H 1.6090 0.1084 0.4533
H 1.4217 -1.1889 2.4586
C -0.3118 0.9756 -1.1989
C -0.2768 0.2327 2.4780
H 0.2960 0.7753 3.2269
H 0.2570 0.3092 -3.1782
H -3.5518 -1.8505 0.0559
C 0.7595 -0.5798 0.4688
C 0.0292 -0.1305 -2.2087
O 1.1755 -0.8877 -1.8513